Calculated conformers (isolated molecules, atoms numbered as in the SMILES, hydrogens last, machine-learned potential, ±0.4 kJ/mol)

C#C[C@@H]1CCC[C@](N)(O)[C@H]1OCC:

conformer	shape	energy above the lowest (kJ/mol)
1	C6-C7-N8-H22 -67°; C6-C7-O9-H24 -175°; C7-C10-O11-C12 -133°; C10-O11-C12-C13 -177°; C2 on C3 equatorial; N8 on C7 axial; O9 on C7 equatorial; O11 on C10 equatorial	0.0
2	C6-C7-N8-H22 -66°; C6-C7-O9-H24 -174°; C7-C10-O11-C12 -136°; C10-O11-C12-C13 83°; C2 on C3 equatorial; N8 on C7 axial; O9 on C7 equatorial; O11 on C10 equatorial	2.3
3	C6-C7-N8-H22 -67°; C6-C7-O9-H24 -46°; C7-C10-O11-C12 -105°; C10-O11-C12-C13 -177°; C2 on C3 equatorial; N8 on C7 axial; O9 on C7 equatorial; O11 on C10 equatorial	10.2
4	C6-C7-N8-H22 69°; C6-C7-O9-H24 171°; C7-C10-O11-C12 -149°; C10-O11-C12-C13 -178°; C2 on C3 axial; N8 on C7 equatorial; O9 on C7 axial; O11 on C10 axial	15.7
5	C6-C7-N8-H22 -57°; C6-C7-O9-H24 -164°; C7-C10-O11-C12 100°; C10-O11-C12-C13 -169°; C2 on C3 equatorial; N8 on C7 axial; O9 on C7 equatorial; O11 on C10 equatorial; hydrogen bond O9-H···O11 2.25 Å	16.7

C#C[C@@H]1CCC[C@@H](N)[C@@H]1N:

conformer	shape	energy above the lowest (kJ/mol)
1	C6-C7-N8-H20 173°; C7-C9-N10-H23 -76°; C2 on C3 axial; N8 on C7 equatorial; N10 on C9 equatorial	0.0
2	C6-C7-N8-H20 53°; C7-C9-N10-H23 -74°; C2 on C3 axial; N8 on C7 equatorial; N10 on C9 equatorial	1.6
3	C6-C7-N8-H20 49°; C7-C9-N10-H23 43°; C2 on C3 axial; N8 on C7 equatorial; N10 on C9 equatorial	1.8
4	C6-C7-N8-H20 66°; C7-C9-N10-H23 57°; C2 on C3 axial; N8 on C7 equatorial; N10 on C9 equatorial	6.1
5	C6-C7-N8-H20 -56°; C7-C9-N10-H23 65°; C2 on C3 equatorial; N8 on C7 axial; N10 on C9 axial	7.6